Tautomers (calculated, gas phase, 298.15 K, from a machine-learned potential, ±0.5 kcal/mol)

| tautomer A | tautomer B | ΔH (A to B) (kcal/mol) | ΔG (A to B) (kcal/mol) |
| --- | --- | --- | --- |
| CC=C1C(=O)N=C(O)C1OC | C=CC1C(=O)NC(=O)C1OC | -12.0 | -11.8 |
| C=CC1C(=O)NC(O)=C1OC | C=CC1C(=O)NC(=O)C1OC | -24.2 | -23.3 |
| CCC1=C(OC)C(=O)NC1=O | C=CC1C(=O)NC(=O)C1OC | 8.5 | 9.4 |
| CC=C1C(=O)NC(=O)C1OC | C=CC1C(=O)NC(=O)C1OC | 4.7 | 5.0 |
| C=Cc1c(O)[nH]c(O)c1S | C=CC1C(=O)NC(=O)C1S | -26.5 | -26.1 |
| C=CC1=C(O)NC(=O)C1S | C=CC1C(=O)NC(=O)C1S | -16.8 | -16.3 |
| CC=C1C(=S)C(O)N=C1O | C=CC1C(=O)NC(=O)C1S | -27.1 | -27.1 |
| C=CC1C(=S)C(O)N=C1O | C=CC1C(=O)NC(=O)C1S | -36.8 | -36.6 |
| C=CC1CC(=O)N=C1O | C=CC1CC(=O)NC1=O | -16.3 | -16.2 |
| CCC1=CC(O)=NC1=O | C=CC1CC(=O)NC1=O | -15.5 | -15.3 |
| CC=C1CC(=O)N=C1O | C=CC1CC(=O)NC1=O | -9.9 | -9.7 |
| C=CC1=C(O)N=C(O)C1 | C=CC1CC(=O)NC1=O | -25.5 | -25.7 |
| C=CCC1C(=O)N=C(O)C1C#N | C=CCC1C(=O)NC(=O)C1C#N | -15.9 | -16.0 |
| C=CCc1c(O)[nH]c(O)c1C#N | C=CCC1C(=O)NC(=O)C1C#N | -24.5 | -24.1 |
| C=CCC1=C(O)NC(=O)C1C#N | C=CCC1C(=O)NC(=O)C1C#N | -21.2 | -20.9 |
| C=CCC1C(O)=NC(O)=C1C#N | C=CCC1C(=O)NC(=O)C1C#N | -24.1 | -24.0 |
| C=CCc1c(O)[nH]c(O)c1CO | C=CCC1C(=O)NC(=O)C1CO | -35.7 | -34.9 |
| C=CCC1=C(O)NC(=O)C1CO | C=CCC1C(=O)NC(=O)C1CO | -21.8 | -22.1 |
| C=CCC1=C(O)N=C(O)C1CO | C=CCC1C(=O)NC(=O)C1CO | -33.7 | -33.6 |
| C=CCC1C(=O)NC(O)=C1CO | C=CCC1C(=O)NC(=O)C1CO | -22.4 | -21.7 |
| C=CCC1=C(O)N=C(O)C1c1ccco1 | C=CCC1C(=O)NC(=O)C1c1ccco1 | -32.9 | -32.4 |
| C=CCC1C(O)=NC(O)=C1c1ccco1 | C=CCC1C(=O)NC(=O)C1c1ccco1 | -26.7 | -26.9 |
| C=CCC1C(O)=NC(=O)C1c1ccco1 | C=CCC1C(=O)NC(=O)C1c1ccco1 | -16.6 | -16.7 |
| C=CCC1C(=O)N=C(O)C1c1ccco1 | C=CCC1C(=O)NC(=O)C1c1ccco1 | -16.0 | -16.1 |
| CC#CC1C(=O)NC(O)=C1Cl | CC#CC1C(=O)NC(=O)C1Cl | -21.4 | -20.6 |
| CC#CC1=C(O)N=C(O)C1Cl | CC#CC1C(=O)NC(=O)C1Cl | -25.2 | -25.1 |
| CC#Cc1c(O)[nH]c(O)c1Cl | CC#CC1C(=O)NC(=O)C1Cl | -25.7 | -24.7 |
| CC#CC1=C(O)NC(=O)C1Cl | CC#CC1C(=O)NC(=O)C1Cl | -13.9 | -13.3 |
| CC#Cc1c(O)[nH]c(O)c1OC(C)=O | CC#CC1C(=O)NC(=O)C1OC(C)=O | -27.6 | -26.8 |
| C=C(O)OC1C(=O)N=C(O)C1C#CC | CC#CC1C(=O)NC(=O)C1OC(C)=O | -40.7 | -41.6 |
| C=C(O)OC1=C(O)N=C(O)C1C#CC | CC#CC1C(=O)NC(=O)C1OC(C)=O | -61.2 | -61.6 |
| CC#CC1C(=O)N=C(O)C1OC(C)=O | CC#CC1C(=O)NC(=O)C1OC(C)=O | -16.0 | -16.2 |
| CC#CC1C=C(O)N=C1O | CC#CC1CC(=O)NC1=O | -33.4 | -33.5 |
| CC#CC1=C(O)NC(=O)C1 | CC#CC1CC(=O)NC1=O | -14.9 | -14.5 |
| CC#CC1CC(=O)N=C1O | CC#CC1CC(=O)NC1=O | -15.8 | -16.0 |
| CC#CC1CC(O)=NC1=O | CC#CC1CC(=O)NC1=O | -15.5 | -15.6 |
| C=C(O)C1C(=O)NC(O)=C1C | CC(=O)C1C(=O)NC(=O)C1C | -34.4 | -34.4 |
| CC(=O)C1C(O)=NC(O)=C1C | CC(=O)C1C(=O)NC(=O)C1C | -32.9 | -32.3 |
| CC(=O)C1=C(O)N=C(O)C1C | CC(=O)C1C(=O)NC(=O)C1C | -20.4 | -21.2 |
| C=C(O)C1C(=O)NC(=O)C1C | CC(=O)C1C(=O)NC(=O)C1C | -11.0 | -12.0 |
| CC(O)=C1C(=O)NC(=O)C1C1CCC1 | CC(=O)C1C(=O)NC(=O)C1C1CCC1 | 0.4 | -0.6 |
| CC(O)=C1C(O)=NC(=O)C1C1CCC1 | CC(=O)C1C(=O)NC(=O)C1C1CCC1 | -21.0 | -21.9 |
| CC(O)=C1C(=O)N=C(O)C1C1CCC1 | CC(=O)C1C(=O)NC(=O)C1C1CCC1 | -15.8 | -17.2 |
| C=C(O)C1=C(O)N=C(O)C1C1CCC1 | CC(=O)C1C(=O)NC(=O)C1C1CCC1 | -39.1 | -40.2 |
| CC(=O)C1C(=S)C(O)N=C1O | CC(=O)C1C(=O)NC(=O)C1S | -36.1 | -36.7 |
| CC(=O)C1=C(O)NC(=O)C1S | CC(=O)C1C(=O)NC(=O)C1S | -6.2 | -6.3 |
| CC(=O)C1=C(S)C(O)N=C1O | CC(=O)C1C(=O)NC(=O)C1S | -27.1 | -27.5 |
| CC(O)=C1C(O)=NC(O)=C1S | CC(=O)C1C(=O)NC(=O)C1S | -27.5 | -28.3 |